Calculated reaction enthalpies from bond strengths (isolated molecules, 298.15 K, bond dissociation enthalpies in kJ/mol, from a machine-learned potential, ±3 kJ/mol):

Oc1nc2ccc(-c3ccccc3)cc2[nH]1 + Br -> Brc1nc2ccc(-c3ccccc3)cc2[nH]1 + O; broken C-O in Oc1nc2ccc(-c3ccccc3)cc2[nH]1 505, Br-H in Br 365; formed C-Br in Brc1nc2ccc(-c3ccccc3)cc2[nH]1 349, O-H in O 496; ΔH 870 - 845 = 25 kJ/mol